Bond strengths of COC(=O)c1cc(SC)[nH]n1 (computed, gas phase, 298.15 K, ±2 kJ/mol)

bond,radicals formed,bond dissociation enthalpy (kJ/mol)
C-H,COC(=O)c1[c]c(SC)[nH]n1 + [H],511.8
C-C,CO[C]=O + CSc1c[c]n[nH]1,461.3
C-O,C[O] + CSc1cc([C]=O)n[nH]1,417.8
C-H,[CH2]OC(=O)c1cc(SC)[nH]n1 + [H],415.0
N-H,COC(=O)C1=N[N]C(SC)=C1 + [H],412.2
C-H,[CH2]Sc1cc(C(=O)OC)n[nH]1 + [H],399.2
C-S,COC(=O)c1c[c][nH]n1 + C[S],390.3
C-O,[CH3] + CSc1cc(C([O])=O)n[nH]1,368.6
C-S,COC(=O)c1cc([S])[nH]n1 + [CH3],267.4